Relaxed molecules, calculated positions (Å). Atoms in no particular order

| atom | x (Å) | y (Å) | z (Å) |
| --- | --- | --- | --- |
| H1 | 1.69 | 0.69 | -1.17 |
| H2 | -2.13 | -0.56 | -0.10 |
| C3 | -3.37 | 0.83 | 0.87 |
| C4 | -2.25 | 0.11 | 0.75 |
| C5 | 0.80 | -0.43 | 0.38 |
| C6 | -1.11 | 0.17 | 1.72 |
| H7 | -3.51 | 1.50 | 1.70 |
| H8 | -0.96 | -0.81 | 2.18 |
| H9 | 2.12 | -2.32 | -0.73 |
| C10 | 0.18 | 1.89 | 0.55 |
| H11 | -0.33 | 1.96 | -0.42 |
| H12 | 0.97 | -1.77 | -2.81 |
| H13 | -4.17 | 0.76 | 0.14 |
| H14 | 2.46 | -2.31 | -3.16 |
| C15 | 1.57 | -0.27 | -0.70 |
| H16 | 0.67 | -1.43 | 0.81 |
| H17 | 1.21 | 2.21 | 0.43 |
| H18 | -1.34 | 0.88 | 2.52 |
| C19 | 2.31 | -1.42 | -1.32 |
| H20 | -0.32 | 2.57 | 1.25 |
| H21 | 3.39 | -1.23 | -1.28 |
| N22 | 0.15 | 0.56 | 1.11 |
| N23 | 1.95 | -1.55 | -2.73 |

Bonds of each atom but hydrogen, with their lengths:
C3: C4 1.34, H7 1.08, H13 1.09
C4: H2 1.09, C3 1.34, C6 1.50
C5: C15 1.34, H16 1.10, N22 1.39
C6: C4 1.50, H8 1.09, H18 1.09, N22 1.45
C10: H11 1.10, H17 1.09, H20 1.10, N22 1.44
C15: H1 1.08, C5 1.34, C19 1.50
C19: H9 1.09, C15 1.50, H21 1.10, N23 1.46
N22: C5 1.39, C6 1.45, C10 1.44
N23: H12 1.01, H14 1.01, C19 1.46

Double bonds: C3=C4, C5=C15

C5=C15 E: N22 and C19 on opposite sides

SMILES: C=CCN(C)/C=C/CN

Atoms in the order of the SMILES: C3, C4, C6, N22, C10, C5, C15, C19, N23


| atom | x (Å) | y (Å) | z (Å) |
| --- | --- | --- | --- |
| H1 | 1.84 | -2.43 | 2.06 |
| H2 | 0.14 | 2.72 | -2.19 |
| C3 | -0.87 | 0.40 | 0.26 |
| C4 | 1.21 | -1.57 | 1.84 |
| H5 | -0.52 | 0.43 | 2.71 |
| H6 | -2.49 | -0.10 | -1.09 |
| H7 | 1.75 | 0.99 | -5.68 |
| C8 | -1.02 | 0.94 | -2.16 |
| O9 | 0.12 | 1.04 | 0.56 |
| C10 | 1.34 | 1.18 | -4.72 |
| C11 | 0.88 | 1.40 | -3.63 |
| H12 | -0.61 | -2.60 | 2.34 |
| O13 | 1.96 | -0.42 | 2.20 |
| C14 | -1.54 | 0.40 | -1.05 |
| C15 | 0.30 | 1.64 | -2.31 |
| C16 | -0.09 | -1.68 | 2.63 |
| H17 | 0.15 | -1.75 | 3.69 |
| H18 | 1.00 | -1.58 | 0.77 |
| H19 | -1.61 | 0.87 | -3.07 |
| H20 | -1.91 | -0.62 | 3.07 |
| O21 | -1.52 | -0.41 | 1.11 |
| H22 | 0.98 | 1.35 | -1.52 |
| H23 | 1.55 | 0.32 | 1.74 |
| C24 | -1.02 | -0.50 | 2.46 |

Bonds of each atom but hydrogen, with their lengths:
C3: O9 1.22, C14 1.47, O21 1.34
C4: H1 1.09, O13 1.42, C16 1.53, H18 1.09
C8: C14 1.34, C15 1.50, H19 1.09
O9: C3 1.22
C10: H7 1.06, C11 1.20
C11: C10 1.20, C15 1.46
O13: C4 1.42, H23 0.96
C14: C3 1.47, H6 1.07, C8 1.34
C15: H2 1.10, C8 1.50, C11 1.46, H22 1.08
C16: C4 1.53, H12 1.10, H17 1.09, C24 1.51
O21: C3 1.34, C24 1.44
C24: H5 1.09, C16 1.51, H20 1.09, O21 1.44

Double bonds: C3=O9, C8=C14
Triple bond: C10#C11

C8=C14 Z: C15 and C3 on the same side

SMILES: C#CC/C=C\C(=O)OCCCO

Atoms in the order of the SMILES: C10, C11, C15, C8, C14, C3, O9, O21, C24, C16, C4, O13